# Conformers of CS(=O)(=O)[C@H]1C[C@@H](CN)CC[C@@H]1S, computed (gas phase, atoms numbered as in the SMILES, hydrogens last, ±0.4 kJ/mol)

| conformer | shape | relative energy (kJ/mol) |
| --- | --- | --- |
| 1 | C1-S2-C5-C6 143°; C6-C7-C8-N9 -63°; C7-C8-N9-H23 63°; C11-C12-S13-H30 160°; S2 on C5 equatorial; C8 on C7 equatorial; S13 on C12 equatorial | 0.0 |
| 2 | C1-S2-C5-C6 142°; C6-C7-C8-N9 -64°; C7-C8-N9-H23 -73°; C11-C12-S13-H30 160°; S2 on C5 equatorial; C8 on C7 equatorial; S13 on C12 equatorial | 0.6 |
| 3 | C1-S2-C5-C6 55°; C6-C7-C8-N9 -63°; C7-C8-N9-H23 170°; C11-C12-S13-H30 -177°; S2 on C5 equatorial; C8 on C7 equatorial; S13 on C12 equatorial | 1.8 |
| 4 | C1-S2-C5-C6 143°; C6-C7-C8-N9 61°; C7-C8-N9-H23 -62°; C11-C12-S13-H30 160°; S2 on C5 equatorial; C8 on C7 equatorial; S13 on C12 equatorial | 2.5 |
| 5 | C1-S2-C5-C6 56°; C6-C7-C8-N9 -176°; C7-C8-N9-H23 169°; C11-C12-S13-H30 -177°; S2 on C5 equatorial; C8 on C7 equatorial; S13 on C12 equatorial | 5.6 |